# Geometry of C#CCC(=O)O[C@H](C)CP(C)C, C9H15O2P (computed, isolated molecules, Å, at the energy minimum)

27
C#CCC(=O)O[C@H](C)CP(C)C C9H15O2P
C -0.55 -3.70 -2.40
C -1.25 -3.41 -1.47
C -2.09 -3.07 -0.32
C -1.42 -2.07 0.59
O -1.08 -2.31 1.72
O -1.25 -0.90 -0.02
C -0.56 0.14 0.74
C -1.56 0.84 1.64
C 0.07 1.05 -0.29
P 1.22 2.29 0.45
C 2.66 1.21 0.78
C 1.79 3.07 -1.11
H 0.07 -3.96 -3.22
H -3.03 -2.63 -0.68
H -2.32 -3.96 0.26
H 0.20 -0.36 1.34
H -1.07 1.64 2.19
H -1.99 0.13 2.35
H -2.36 1.27 1.04
H 0.62 0.44 -1.02
H -0.71 1.59 -0.83
H 2.92 0.60 -0.10
H 3.52 1.83 1.05
H 2.45 0.55 1.62
H 0.99 3.66 -1.55
H 2.62 3.74 -0.90
H 2.12 2.33 -1.84

Rotational constants (GHz): 1.294, 0.381, 0.336